## Geometry, calculated (isolated molecules, Å, at the energy minimum)

16
C5H9NO
C 0.887 -0.051 1.004
H -1.131 -2.063 0.143
H 1.369 2.111 0.802
H -2.908 -0.299 0.206
C -1.087 -1.071 -0.318
O 0.700 -0.366 2.147
C 0.709 0.786 -0.935
H -0.179 1.405 -1.027
C 0.352 -0.597 -0.323
H -1.769 -0.117 1.349
H -1.430 -1.175 -1.348
N -1.932 -0.083 0.350
H 1.018 -1.379 -0.694
H 1.253 0.761 -1.874
C 1.539 1.148 0.327
H 2.609 0.990 0.194

Structure: NC[C@H]1CCC1=O

41
C14H18FN3O5
H -1.505 1.082 3.512
H -2.562 2.435 3.112
N -0.589 -4.746 -3.583
N 0.551 -3.299 -1.987
H -1.064 3.459 0.646
C 0.524 -1.446 -3.253
O -1.085 -4.743 -4.698
H -0.811 2.617 3.015
H 3.273 2.092 -0.376
H 0.590 -0.485 -3.718
C -0.733 -0.822 1.469
O 1.567 0.701 -1.794
C 1.731 -0.045 -0.846
C -0.018 -3.496 -3.125
H 0.932 2.756 -0.131
H 1.320 3.247 1.542
C -1.560 -1.697 0.563
H -1.855 2.458 -0.576
H -0.589 0.537 -0.160
C -1.858 2.733 0.479
C 2.097 0.422 0.536
O -0.084 -2.462 -3.950
H 3.450 1.913 1.390
C -1.693 1.507 1.373
C -1.636 1.928 2.838
O -1.941 -1.377 -0.537
C 1.396 2.453 0.804
H -2.803 3.229 0.697
H -1.796 -2.699 0.963
C 0.867 1.083 1.252
C 2.774 1.811 0.546
N 1.507 -1.391 -0.955
C -0.529 0.595 0.930
H 2.565 -0.369 1.120
F 1.103 0.942 2.625
H -2.590 0.894 1.234
H 1.671 -2.000 -0.173
O -0.522 -5.686 -2.812
C 0.904 -1.969 -2.057
H -1.209 -0.814 2.453
H 0.213 -1.350 1.633

Structure: CC(C)[C@H](CC=O)[C@]1(F)CC[C@@H]1C(=O)Nc1coc([N+](=O)[O-])n1

41
C14H18FN3O5
H -0.490 -2.818 -2.765
H 2.408 0.557 -0.111
C -1.031 -1.724 0.100
H 2.514 1.347 -1.689
H -2.123 -2.758 -2.080
C 0.483 0.985 -1.013
O -1.355 2.888 5.999
C 0.633 -0.401 -3.199
C -0.630 -3.081 -0.509
C -0.169 -1.169 1.197
H 2.045 -0.164 3.129
C -0.931 -1.126 -1.336
C -0.176 2.130 -1.780
H -1.042 0.840 -4.013
N -0.205 2.535 5.816
H 1.154 -1.020 -1.235
C 1.951 1.309 -0.753
N -0.818 -0.382 2.109
C -0.158 0.296 3.117
H -1.804 -0.205 2.022
F -2.009 -0.298 -1.638
O 0.783 2.888 6.440
O 1.029 -1.372 1.278
N -0.886 1.128 3.943
C -1.072 -2.553 -1.889
C 0.016 1.593 4.735
H 0.328 2.310 -2.731
H 1.375 0.371 -3.418
H -1.134 -3.958 -0.116
C -0.573 -0.154 -4.072
H 1.052 -1.356 -3.511
C 0.364 -0.406 -1.677
H 2.052 2.281 -0.272
H -0.016 0.928 -0.042
C 1.155 0.316 3.475
H -1.229 1.943 -1.973
O -1.017 -0.992 -4.821
H 0.448 -3.215 -0.442
O 1.259 1.176 4.543
H -0.095 3.048 -1.198
H -2.085 -1.717 0.378

Structure: CC(C)[C@H](CC=O)[C@@]1(F)CC[C@H]1C(=O)Nc1coc([N+](=O)[O-])n1

24
C10H13Cl
H -3.211 -1.090 -2.544
C -0.924 0.991 -1.154
H 2.524 0.191 1.618
C -1.907 0.536 -2.028
H -0.946 1.447 2.163
C -2.447 -0.733 -1.868
H -0.273 -0.116 2.657
H 1.542 -1.199 1.206
C 2.523 -0.286 -0.482
H -0.505 1.981 -1.284
H 1.859 -0.704 -1.238
H -0.672 -1.733 0.836
C -1.015 -1.087 0.038
H 3.411 -0.913 -0.428
C 0.595 0.696 0.840
H -2.415 -2.533 -0.698
H -2.247 1.174 -2.832
Cl 1.046 1.689 3.368
C -0.039 0.851 2.217
H 2.832 0.704 -0.820
C 1.833 -0.200 0.871
C -1.999 -1.544 -0.830
C -0.464 0.187 -0.113
H 0.898 1.691 0.504

Structure: CC[C@H](CCl)c1ccccc1

19
C6H4F4N2O2S
N -1.033 0.626 -0.601
O -0.603 -2.827 -0.846
C -0.118 -0.319 -0.381
C -1.044 1.592 0.284
F 1.556 1.576 3.442
H -0.236 2.476 2.086
O 1.271 -1.739 -2.067
H -2.165 -1.106 -2.406
F -1.933 2.548 0.099
N 0.756 -0.389 0.604
F 2.946 0.567 2.142
C -0.193 1.665 1.379
C -1.165 -1.217 -2.812
S -0.054 -1.702 -1.535
H -0.815 -0.296 -3.265
F 1.545 -0.574 3.312
H -1.123 -2.037 -3.525
C 0.701 0.616 1.479
C 1.705 0.541 2.611

Structure: CS(=O)(=O)c1nc(F)cc(C(F)(F)F)n1

33
C14H16O3
C -2.664 1.202 -0.279
O 2.541 -1.131 -1.461
C -2.246 -1.175 -0.344
H 4.627 3.235 0.227
H 0.357 -1.301 -0.053
O -0.623 0.427 0.535
H 2.843 3.530 -0.164
H -0.259 -3.222 3.055
H -2.317 2.192 -0.019
H -5.300 -0.438 -1.643
C -0.016 -2.712 2.135
H -4.543 1.853 -1.057
H 1.607 0.706 1.863
H -1.626 -2.031 -0.135
H 2.396 -0.720 1.185
H 2.013 0.082 -3.304
H -0.397 -0.780 2.878
C 3.429 1.517 0.030
C -3.498 -1.359 -0.930
C 1.653 0.053 0.990
H 4.244 0.827 0.223
C 0.304 -0.625 0.804
O 1.879 0.697 -2.570
H 0.293 -3.320 1.294
C -1.829 0.114 -0.022
H -3.815 -2.362 -1.178
C -3.906 1.002 -0.860
C 3.645 2.830 0.031
C -0.085 -1.387 2.035
C -4.332 -0.283 -1.190
C 2.083 0.889 -0.215
H 1.352 1.671 -0.413
C 2.191 0.022 -1.450

Structure: C=C[C@H](C[C@@H](C=C)C(=O)O)Oc1ccccc1